Bond dissociation enthalpy by substituent (calculated, gas phase, 298.15 K, ±0.5 kcal/mol)

substituent: molecule | product | bond dissociation enthalpy (kcal/mol)
- trimethylsilyl: C[Si](C)(C)CC(=S)OCB(O)O | C[Si](C)(C)C[C]=S + [O]CB(O)O | 91.5
- dimethylphosphino: CP(C)CC(=S)OCB(O)O | CP(C)C[C]=S + [O]CB(O)O | 91.9
- H: CC(=S)OCB(O)O | C[C]=S + [O]CB(O)O | 92.5
- bromo: OB(O)COC(=S)CBr | [O]CB(O)O + S=[C]CBr | 94.4
- 2-hydroxyethyl: OCCCC(=S)OCB(O)O | OCCC[C]=S + [O]CB(O)O | 95.4
- cyanomethyl: N#CCCC(=S)OCB(O)O | N#CCC[C]=S + [O]CB(O)O | 96.0
- carboxy: O=C(O)CC(=S)OCB(O)O | O=C(O)C[C]=S + [O]CB(O)O | 98.5

- ethyl: CCCNC(=O)NCC(C)=O | CCCN[C]=O + CC(=O)C[NH] | 94.1
- methyl: CCNC(=O)NCC(C)=O | CCN[C]=O + CC(=O)C[NH] | 94.6
- isopropyl: CC(=O)CNC(=O)NCC(C)C | CC(=O)C[NH] + CC(C)CN[C]=O | 94.7
- tert-butyl: CC(=O)CNC(=O)NCC(C)(C)C | CC(=O)C[NH] + CC(C)(C)CN[C]=O | 94.8
- aminomethyl: CC(=O)CNC(=O)NCCN | CC(=O)C[NH] + NCCN[C]=O | 94.9
- ethynyl: C#CCNC(=O)NCC(C)=O | C#CCN[C]=O + CC(=O)C[NH] | 95.5
- phenyl: CC(=O)CNC(=O)NCc1ccccc1 | CC(=O)C[NH] + O=[C]NCc1ccccc1 | 95.5
- methylthio: CSCNC(=O)NCC(C)=O | CSCN[C]=O + CC(=O)C[NH] | 95.7
- methoxycarbonyl: COC(=O)CNC(=O)NCC(C)=O | COC(=O)CN[C]=O + CC(=O)C[NH] | 95.8
- acetoxy: CC(=O)CNC(=O)NCOC(C)=O | CC(=O)C[NH] + CC(=O)OCN[C]=O | 95.9
- carboxy: CC(=O)CNC(=O)NCC(=O)O | CC(=O)C[NH] + O=[C]NCC(=O)O | 96.0
- formyl: CC(=O)CNC(=O)NCC=O | CC(=O)C[NH] + O=[C]NCC=O | 96.1
- mercapto: CC(=O)CNC(=O)NCS | CC(=O)C[NH] + O=[C]NCS | 96.2
- carbamoyl: CC(=O)CNC(=O)NCC(N)=O | CC(=O)C[NH] + NC(=O)CN[C]=O | 96.7
- trifluoromethyl: CC(=O)CNC(=O)NCC(F)(F)F | CC(=O)C[NH] + O=[C]NCC(F)(F)F | 96.9
- acetamido: CC(=O)CNC(=O)NCNC(C)=O | CC(=O)C[NH] + CC(=O)NCN[C]=O | 97.0
- cyano: CC(=O)CNC(=O)NCC#N | CC(=O)C[NH] + N#CCN[C]=O | 97.4
- hydroxy: CC(=O)CNC(=O)NCO | CC(=O)C[NH] + O=[C]NCO | 97.7
- bromo: CC(=O)CNC(=O)NCBr | CC(=O)C[NH] + O=[C]NCBr | 97.9
- nitro: CC(=O)CNC(=O)NC[N+](=O)[O-] | CC(=O)C[NH] + O=[C]NC[N+](=O)[O-] | 99.5

- dimethylamino: CCCNC(=O)OCN(C)C | CCC[NH] + CN(C)CO[C]=O | 100.0
- amino: CCCNC(=O)OCN | CCC[NH] + NCO[C]=O | 100.2
- aminomethyl: CCCNC(=O)OCCN | CCC[NH] + NCCO[C]=O | 101.2
- methoxy: CCCNC(=O)OCOC | CCC[NH] + COCO[C]=O | 101.3
- tert-butyl: CCCNC(=O)OCC(C)(C)C | CCC[NH] + CC(C)(C)CO[C]=O | 101.3
- methyl: CCCNC(=O)OCC | CCC[NH] + CCO[C]=O | 101.3
- phenyl: CCCNC(=O)OCc1ccccc1 | CCC[NH] + O=[C]OCc1ccccc1 | 101.7
- H: CCCNC(=O)OC | CCC[NH] + CO[C]=O | 101.7
- vinyl: C=CCOC(=O)NCCC | C=CCO[C]=O + CCC[NH] | 101.8
- acetoxy: CCCNC(=O)OCOC(C)=O | CCC[NH] + CC(=O)OCO[C]=O | 102.9
- carbamoyl: CCCNC(=O)OCC(N)=O | CCC[NH] + NC(=O)CO[C]=O | 103.1
- fluoro: CCCNC(=O)OCF | CCC[NH] + O=[C]OCF | 103.2
- acetamido: CCCNC(=O)OCNC(C)=O | CCC[NH] + CC(=O)NCO[C]=O | 103.3
- hydroxy: CCCNC(=O)OCO | CCC[NH] + O=[C]OCO | 103.8
- methoxycarbonyl: CCCNC(=O)OCC(=O)OC | CCC[NH] + COC(=O)CO[C]=O | 103.9
- formyl: CCCNC(=O)OCC=O | CCC[NH] + O=[C]OCC=O | 104.1
- trifluoromethyl: CCCNC(=O)OCC(F)(F)F | CCC[NH] + O=[C]OCC(F)(F)F | 104.2
- carboxy: CCCNC(=O)OCC(=O)O | CCC[NH] + O=[C]OCC(=O)O | 104.5
- cyano: CCCNC(=O)OCC#N | CCC[NH] + N#CCO[C]=O | 104.6
- nitro: CCCNC(=O)OC[N+](=O)[O-] | CCC[NH] + O=[C]OC[N+](=O)[O-] | 107.1